Proton affinities, computed (gas phase, 298.15 K, ±0.6 kcal/mol):

CC#CN=CC=CC(C)C:

ion formed           atom  proton affinity (kcal/mol)
CC#C[NH+]=CC=CC(C)C  N     222.3

O=S(=O)(C=Cn1ncnn1)NC1CCCCC1:

ion formed                        atom  proton affinity (kcal/mol)
O=S(=O)(C=Cn1nc[nH+]n1)NC1CCCCC1  N     203.0
O=S(=O)(C=Cn1nnc[nH+]1)NC1CCCCC1  N     200.7
O=S(=[OH+])(C=Cn1ncnn1)NC1CCCCC1  O     199.3

CN(C)c1cccc2ccc(S)cc12:

ion formed                   atom  proton affinity (kcal/mol)
C[NH+](C)c1cccc2ccc(S)cc12   N     226.1
CN(C)c1cccc2ccc([SH2+])cc12  S     194.2